Geometry, calculated (isolated molecules, Å, at the energy minimum)

30
C12H15NO2
H 2.603 -0.270 1.003
C -3.080 -2.297 -1.397
C -0.031 -1.147 0.330
H -2.704 -3.285 -1.648
H 3.654 -1.639 2.710
C 2.342 -1.319 1.093
H -0.420 3.294 1.693
H -4.111 -2.352 -1.064
C 0.143 3.108 -0.370
H 0.687 2.580 -2.380
H 1.639 -1.677 -0.892
O -0.931 -1.790 -0.605
C 0.357 0.839 -1.173
C -0.200 2.607 0.886
C 1.313 -1.838 0.138
H -0.279 5.046 0.050
C 0.419 2.205 -1.401
H 0.568 0.157 -1.987
O -2.668 -1.143 0.673
C -2.242 -1.678 -0.318
H -0.402 -1.330 1.338
H 2.679 -3.108 2.155
N 0.268 4.483 -0.579
C -0.270 1.237 1.101
H 0.133 4.769 -1.534
C 2.922 -2.060 2.036
H -3.017 -1.679 -2.291
H -0.562 0.863 2.073
C 0.013 0.335 0.081
H 1.177 -2.911 0.280

Structure: C=CC[C@H](OC(C)=O)c1ccc(N)cc1

22
C10H8BrN3
H -3.994 2.490 2.017
C 2.344 -0.003 -0.972
C -1.031 0.691 0.539
C 1.260 0.669 -0.436
N -0.947 2.021 0.656
N -2.096 -0.049 0.910
H 1.284 1.742 -0.327
Br -4.614 -0.424 1.942
N 3.426 -2.074 -1.604
H -0.789 -1.959 0.131
H 1.143 -3.167 -0.820
H 3.224 0.549 -1.278
H 3.232 -2.977 -2.002
C 2.316 -1.393 -1.119
H 4.043 -1.528 -2.181
C -3.113 0.603 1.420
C -3.145 1.980 1.593
C -2.001 2.644 1.180
C 1.174 -2.091 -0.714
H -1.926 3.719 1.274
C 0.092 -1.416 -0.179
C 0.118 -0.027 -0.031

Structure: Nc1ccc(-c2nccc(Br)n2)cc1

37
C11H20N6
H -1.446 -0.814 -0.371
H 1.851 -2.723 1.739
C -0.782 -0.577 2.358
N 0.132 -1.137 -2.243
H 0.756 -1.771 -5.227
H -0.767 -0.146 3.356
N 0.943 -2.670 1.284
C 0.469 -1.348 -4.281
N 0.609 -2.020 -3.153
C 1.839 0.258 2.138
C -0.819 1.209 -2.162
H 1.199 2.255 -0.474
C 0.790 1.276 -0.211
H -1.127 2.212 -0.343
C -1.886 0.109 1.517
H 0.913 -3.375 0.561
H 1.662 -1.154 0.190
H -1.869 1.294 -2.453
N 0.244 2.053 2.098
C 0.862 1.029 1.273
H 1.940 0.642 3.143
C 0.543 -0.382 1.677
H -0.313 2.075 -2.591
N -0.051 -0.100 -4.150
H -2.821 -0.431 1.671
H -2.061 1.113 1.906
N 0.784 -1.394 0.641
H -2.643 0.436 -0.442
C -1.669 0.185 -0.010
H 1.363 0.545 -0.778
H -0.536 2.490 1.627
C -0.251 0.003 -2.845
C -0.708 1.243 -0.633
H 2.743 -0.159 1.712
H -0.971 -1.644 2.455
H 0.927 2.779 2.272
H 0.151 -1.359 -1.250

Structure: NN[C@]12CCC[C@H](Cc3ncn[nH]3)C[C@]1(N)C2